**Conformers, computed (gas phase, atoms numbered as in the SMILES, hydrogens last, ±0.004 eV)**

N#Cc1ccc(/C=N/C(=O)CCl)cc1:

| conformer | shape | ΔE (eV) |
| --- | --- | --- |
| 1 | C5-C6-C7-N8 180°; C7-N8-C9-O10 52°; N8-C9-C11-Cl12 58° | 0.000 |
| 2 | C5-C6-C7-N8 0°; C7-N8-C9-O10 -37°; N8-C9-C11-Cl12 -176° | 0.024 |
| 3 | C5-C6-C7-N8 179°; C7-N8-C9-O10 2°; N8-C9-C11-Cl12 179° | 0.045 |

CS(=O)(=O)COC(=O)[C@@H]1COC[C@@H]1N:

| conformer | shape | ΔE (eV) |
| --- | --- | --- |
| 1 | C1-S2-C5-O6 -75°; S2-C5-O6-C7 93°; C5-O6-C7-O8 4°; O6-C7-C9-C10 179°; C12-C13-N14-H26 159°; hydrogen bond N14-H···O3 2.25 Å | 0.000 |
| 2 | C1-S2-C5-O6 62°; S2-C5-O6-C7 105°; C5-O6-C7-O8 7°; O6-C7-C9-C10 -161°; C12-C13-N14-H26 -178°; hydrogen bond N14-H···O4 2.18 Å | 0.088 |
| 3 | C1-S2-C5-O6 -54°; S2-C5-O6-C7 -97°; C5-O6-C7-O8 -9°; O6-C7-C9-C10 20°; C12-C13-N14-H26 174°; hydrogen bond N14-H···O4 2.19 Å | 0.111 |
| 4 | C1-S2-C5-O6 -106°; S2-C5-O6-C7 76°; C5-O6-C7-O8 -2°; O6-C7-C9-C10 -157°; C12-C13-N14-H26 -63°; hydrogen bond N14-H···O4 2.13 Å | 0.140 |

OC[C@@H](O)CS:

| conformer | shape | ΔE (eV) |
| --- | --- | --- |
| 1 | H7-O1-C2-C3 54°; O1-C2-C3-O4 -60°; C2-C3-O4-H11 164°; C2-C3-C5-S6 -172°; C3-C5-S6-H14 -66° | 0.000 |
| 2 | H7-O1-C2-C3 -51°; O1-C2-C3-O4 59°; C2-C3-O4-H11 175°; C2-C3-C5-S6 -175°; C3-C5-S6-H14 -68° | 0.021 |
| 3 | H7-O1-C2-C3 -66°; O1-C2-C3-O4 -41°; C2-C3-O4-H11 23°; C2-C3-C5-S6 -59°; C3-C5-S6-H14 -63°; hydrogen bond O4-H···O1 2.07 Å | 0.035 |
| 4 | H7-O1-C2-C3 -44°; O1-C2-C3-O4 55°; C2-C3-O4-H11 81°; C2-C3-C5-S6 -72°; C3-C5-S6-H14 73°; hydrogen bond O1-H···O4 2.26 Å | 0.057 |
| 5 | H7-O1-C2-C3 -165°; O1-C2-C3-O4 58°; C2-C3-O4-H11 -44°; C2-C3-C5-S6 -60°; C3-C5-S6-H14 -56°; hydrogen bond O4-H···O1 2.21 Å | 0.074 |

CS[C@@H]1CCC[C@@H](c2ccccc2)O1:

| conformer | shape | ΔE (eV) |
| --- | --- | --- |
| 1 | C1-S2-C3-C4 -173°; C6-C7-C8-C9 -15°; S2 on C3 equatorial; C8 on C7 axial | 0.000 |
| 2 | C1-S2-C3-C4 63°; C6-C7-C8-C9 159°; S2 on C3 equatorial; C8 on C7 axial | 0.030 |
| 3 | C1-S2-C3-C4 -176°; C6-C7-C8-C9 92° | 0.043 |
| 4 | C1-S2-C3-C4 -170°; C6-C7-C8-C9 169° | 0.084 |
| 5 | C1-S2-C3-C4 -74°; C6-C7-C8-C9 -24°; S2 on C3 equatorial; C8 on C7 axial | 0.109 |

NCOC(=O)[C@@H](N)CO:

| conformer | shape | ΔE (eV) |
| --- | --- | --- |
| 1 | H10-N1-C2-O3 -61°; N1-C2-O3-C4 -179°; C2-O3-C4-O5 -1°; O3-C4-C6-N7 168°; C4-C6-N7-H15 -81°; hydrogen bond O9-H···N7 2.21 Å | 0.000 |
| 2 | H10-N1-C2-O3 -61°; N1-C2-O3-C4 177°; C2-O3-C4-O5 4°; O3-C4-C6-N7 90°; C4-C6-N7-H15 -162°; hydrogen bond O9-H···O5 2.05 Å | 0.090 |
| 3 | H10-N1-C2-O3 61°; N1-C2-O3-C4 -178°; C2-O3-C4-O5 -1°; O3-C4-C6-N7 -176°; C4-C6-N7-H15 70° | 0.098 |
| 4 | H10-N1-C2-O3 62°; N1-C2-O3-C4 -179°; C2-O3-C4-O5 -1°; O3-C4-C6-N7 36°; C4-C6-N7-H15 51°; hydrogen bond O9-H···N7 2.24 Å | 0.103 |

BrC(Br)Cc1cccs1:

| conformer | shape | ΔE (eV) |
| --- | --- | --- |
| 1 | Br1-C2-C4-C5 -64°; C2-C4-C5-C6 100° | 0.000 |
| 2 | Br1-C2-C4-C5 61°; C2-C4-C5-C6 84° | 0.048 |
| 3 | Br1-C2-C4-C5 63°; C2-C4-C5-C6 0° | 0.128 |